Bond dissociation enthalpy by substituent, calculated (gas phase, 298.15 K, ±0.02 eV):

substituent: molecule | product | bond dissociation enthalpy (eV)
tert-butyl: CN(C)NC(C(=O)O)C(C)(C)C | CN(C)NC([C]=O)C(C)(C)C + [OH] | 4.693
methylthio: CSC(NN(C)C)C(=O)O | CSC([C]=O)NN(C)C + [OH] | 4.746
H: CN(C)NCC(=O)O | CN(C)NC[C]=O + [OH] | 4.769
chloro: CN(C)NC(Cl)C(=O)O | CN(C)NC(Cl)[C]=O + [OH] | 4.774
difluoromethyl: CN(C)NC(C(=O)O)C(F)F | CN(C)NC([C]=O)C(F)F + [OH] | 4.813
dihydroxyboryl: CN(C)NC(B(O)O)C(=O)O | CN(C)NC([C]=O)B(O)O + [OH] | 4.898

cyclopropyl: O=C(N[SiH3])NC1CC1 | O=[C]N[SiH3] + [NH]C1CC1 | 3.973
methyl: CNC(=O)N[SiH3] | C[NH] + O=[C]N[SiH3] | 4.142
cyanomethyl: N#CCNC(=O)N[SiH3] | N#CC[NH] + O=[C]N[SiH3] | 4.154
allyl: C=CCNC(=O)N[SiH3] | C=CC[NH] + O=[C]N[SiH3] | 4.172
methoxymethyl: COCNC(=O)N[SiH3] | COC[NH] + O=[C]N[SiH3] | 4.210
hydroxymethyl: O=C(N[SiH3])NCO | O=[C]N[SiH3] + [NH]CO | 4.241
H: NC(=O)N[SiH3] | [NH2] + O=[C]N[SiH3] | 4.261

methyl: CCCC(=O)N(C)CC | CCC[C]=O + CC[N]C | 3.892
amino: CCCC(=O)N(C)CN | CCC[C]=O + C[N]CN | 3.905
ethyl: CCCC(=O)N(C)CCC | CCC[C]=O + CCC[N]C | 3.908
carboxy: CCCC(=O)N(C)CC(=O)O | CCC[C]=O + C[N]CC(=O)O | 3.923
cyano: CCCC(=O)N(C)CC#N | CCC[C]=O + C[N]CC#N | 3.942
formyl: CCCC(=O)N(C)CC=O | CCC[C]=O + C[N]CC=O | 3.953
acetyl: CCCC(=O)N(C)CC(C)=O | CCC[C]=O + C[N]CC(C)=O | 3.969
methoxy: CCCC(=O)N(C)COC | CCC[C]=O + C[N]COC | 3.972
mercapto: CCCC(=O)N(C)CS | CCC[C]=O + C[N]CS | 3.973
2-furyl: CCCC(=O)N(C)Cc1ccco1 | CCC[C]=O + C[N]Cc1ccco1 | 3.976
4-aminophenyl: CCCC(=O)N(C)Cc1ccc(N)cc1 | CCC[C]=O + C[N]Cc1ccc(N)cc1 | 3.998
phenoxy: CCCC(=O)N(C)COc1ccccc1 | CCC[C]=O + C[N]COc1ccccc1 | 4.022